Conformers of CC(=O)C[C@@H]1CC[C@H](B(O)O)CC1 (calculated, isolated molecules, atoms numbered as in the SMILES, hydrogens last, ±0.4 kJ/mol):

{"conformer": "1", "shape": "C1-C2-C4-C5 58°; C2-C4-C5-C6 -178°; C7-C8-B9-O10 -154°; C8-B9-O10-H25 4°; C8-B9-O11-H26 177°; C4 on C5 equatorial; B9 on C8 axial", "energy_above_the_lowest_kj_per_mol": 0.00}
{"conformer": "2", "shape": "C1-C2-C4-C5 55°; C2-C4-C5-C6 -177°; C7-C8-B9-O10 -153°; C8-B9-O10-H25 -177°; C8-B9-O11-H26 -3°; C4 on C5 equatorial; B9 on C8 axial", "energy_above_the_lowest_kj_per_mol": 0.73}
{"conformer": "3", "shape": "C1-C2-C4-C5 105°; C2-C4-C5-C6 68°; C7-C8-B9-O10 -154°; C8-B9-O10-H25 -178°; C8-B9-O11-H26 -5°; C4 on C5 equatorial; B9 on C8 axial", "energy_above_the_lowest_kj_per_mol": 3.81}